**Bonds broken and formed (computed, gas phase, 298.15 K, bond dissociation enthalpies in kJ/mol, ±2 kJ/mol)**

COc1cc(C(N)=O)[nH]n1 + Cl → CCl + NC(=O)c1cc(O)n[nH]1: ΔH -13 kJ/mol
  broken: C-O in COc1cc(C(N)=O)[nH]n1 276, Cl-H in Cl 431
  formed: C-Cl in CCl 350, O-H in NC(=O)c1cc(O)n[nH]1 370